Reaction thermochemistry, calculated (gas phase, 298.15 K, ±0.02 to 0.05 eV):

reaction	type	heat of reaction (eV)	ΔG (eV)	log10 K
NC(F)C(=O)OCCc1ccccc1 + ClCl ⇌ NC(F)C(=O)OCC(Cl)c1ccccc1 + Cl	chlorination of a saturated carbon	-1.235	-1.189	20.1
NC(F)C(=O)OCCc1ccccc1 + O[N+](=O)[O-] ⇌ NC(F)C(=O)OCCc1cccc([N+](=O)[O-])c1 + O	nitration of the aromatic ring with nitric acid	-1.319	-1.227	20.7
N#CCCCCCl ⇌ C=CCCC#N + Cl	loss of hydrogen chloride	0.670	0.192	-3.2
N#CCCCCCl + ClCl ⇌ N#CCCC(Cl)CCl + Cl	chlorination of a saturated carbon	-1.289	-1.267	21.4
c1ccc(C2COC(c3ccccc3)C2)cc1 + O[N+](=O)[O-] ⇌ O=[N+]([O-])c1ccc(C2COC(c3ccccc3)C2)cc1 + O	nitration of the aromatic ring with nitric acid	-1.337	-1.266	21.4
c1ccc(C2COC(c3ccccc3)C2)cc1 + ClCl ⇌ ClC1(c2ccccc2)COC(c2ccccc2)C1 + Cl	chlorination of a saturated carbon	-1.306	-1.281	21.7
C=CC(N)OC(C)=O + [H][H] ⇌ CCC(N)OC(C)=O	hydrogenation of the C=C bond	-1.330	-0.971	16.4
C=CC(N)OC(C)=O + O ⇌ CC(=O)OC(N)C(C)O	addition of water to the C=C bond	-0.573	-0.090	1.5
C[Si](C)(C)C(F)Cl + ClCl ⇌ C[Si](C)(C)C(F)(Cl)Cl + Cl	chlorination of a saturated carbon	-1.301	-1.264	21.4
C[Si](C)(C)C(F)Cl + O ⇌ C[Si](C)(C)C(O)F + Cl	exchange of chlorine for hydroxyl	0.025	0.048	-0.8
COC(CO)(OC)C1CC1 ⇌ COC(C=O)(OC)C1CC1 + [H][H]	loss of hydrogen from the alcohol	0.973	0.566	-9.6
COC(CO)(OC)C1CC1 + [H][H] ⇌ COC(CO)(OC)C(C)C	opening of the three-membered ring with hydrogen	-1.455	-1.089	18.4
C#Cc1ccncc1-c1ccccc1 + O[N+](=O)[O-] ⇌ C#Cc1ccnc([N+](=O)[O-])c1-c1ccccc1 + O	nitration of the aromatic ring with nitric acid	-1.074	-1.036	17.5
C#Cc1ccncc1-c1ccccc1 + ClCl ⇌ C#Cc1ccncc1-c1cccc(Cl)c1 + Cl	chlorination of the aromatic ring	-1.276	-1.248	21.1
COCC(CC1CC1)N=O + [H][H] ⇌ CCCCC(COC)N=O	opening of the three-membered ring with hydrogen	-1.589	-1.261	21.3
COCC(CC1CC1)N=O + C ⇌ CCOC + O=NCCC1CC1	exchange of groups with methane	0.169	0.076	-1.3
NC(=O)C1CCCC(Cl)C1 + O ⇌ N + O=C(O)C1CCCC(Cl)C1	hydrolysis of the C(=O)-N bond	0.044	0.067	-1.1
NC(=O)C1CCCC(Cl)C1 + ClCl ⇌ NC(=O)C1(Cl)CCCC(Cl)C1 + Cl	chlorination of a saturated carbon	-1.356	-1.300	22.0
O=C(O)c1cc(Br)cc(C2CC2)n1 + ClCl ⇌ O=C(O)c1nc(C2CC2)cc(Br)c1Cl + Cl	chlorination of the aromatic ring	-0.913	-0.886	15.0
O=C(O)c1cc(Br)cc(C2CC2)n1 + Cl ⇌ O=C(O)c1cc(Cl)cc(C2CC2)n1 + Br	exchange of bromine for chlorine	0.040	0.040	-0.7
OCc1cc2ccc(C(F)(F)F)cc2o1 + C ⇌ Cc1ccc2cc(CO)oc2c1 + FC(F)F	exchange of groups with methane	0.240	0.132	-2.2
OCc1cc2ccc(C(F)(F)F)cc2o1 + ClCl ⇌ OC(Cl)c1cc2ccc(C(F)(F)F)cc2o1 + Cl	chlorination of a saturated carbon	-1.344	-1.302	22.0